## Reaction thermochemistry (computed, isolated molecules, 298.15 K, from a machine-learned potential, ±0.8 kcal/mol)

{"reaction": "CC(=O)CCc1cccc(C(N)=O)c1 + nitric acid (O[N+](=O)[O-]) -> CC(=O)CCc1cc(C(N)=O)cc([N+](=O)[O-])c1 + water (O)", "heat_of_reaction_kcal_per_mol": -30.0}
{"reaction": "CC(=O)CCc1cccc(C(N)=O)c1 + chlorine (ClCl) -> CC(=O)C(Cl)Cc1cccc(C(N)=O)c1 + hydrogen chloride (Cl)", "heat_of_reaction_kcal_per_mol": -27.9}
{"reaction": "CC(=O)CCc1cccc(C)c1 + methane (C) -> ethane (CC) + Cc1cccc(CCC=O)c1", "heat_of_reaction_kcal_per_mol": 10.2}
{"reaction": "CC(=O)CCc1cccc(C)c1 + methanol (CO) -> COC(C)(O)CCc1cccc(C)c1", "heat_of_reaction_kcal_per_mol": -7.8}